Calculated conformers (isolated molecules, atoms numbered as in the SMILES, hydrogens last, ±0.4 kJ/mol)

**C=C[C@H](C=O)N/C=C\C1CC1**

conformer: shape | relative energy (kJ/mol)
1: C1-C2-C3-C4 -109°; C2-C3-C4-O5 -130°; C2-C3-N6-C7 -76°; C3-N6-C7-C8 -154°; C7-C8-C9-C10 62° | 0.00
2: C1-C2-C3-C4 -109°; C2-C3-C4-O5 -129°; C2-C3-N6-C7 -76°; C3-N6-C7-C8 -155°; C7-C8-C9-C10 -55° | 1.36
3: C1-C2-C3-C4 116°; C2-C3-C4-O5 -131°; C2-C3-N6-C7 -82°; C3-N6-C7-C8 -159°; C7-C8-C9-C10 -122° | 2.30
4: C1-C2-C3-C4 19°; C2-C3-C4-O5 -109°; C2-C3-N6-C7 -164°; C3-N6-C7-C8 -150°; C7-C8-C9-C10 58° | 6.02
5: C1-C2-C3-C4 140°; C2-C3-C4-O5 30°; C2-C3-N6-C7 -161°; C3-N6-C7-C8 -150°; C7-C8-C9-C10 131° | 8.04

**COC(=O)/C=N\OC(=O)CO**

1: C1-O2-C3-O4 3°; O2-C3-C5-N6 71°; C5-N6-O7-C8 -180°; N6-O7-C8-O9 -179°; O7-C8-C10-O11 179°; hydrogen bond O11-H···O9 2.06 Å | 0.00
2: C1-O2-C3-O4 2°; O2-C3-C5-N6 74°; C5-N6-O7-C8 -179°; N6-O7-C8-O9 2°; O7-C8-C10-O11 -180°; hydrogen bond O11-H···O9 2.10 Å | 2.58
3: C1-O2-C3-O4 -1°; O2-C3-C5-N6 -116°; C5-N6-O7-C8 -178°; N6-O7-C8-O9 1°; O7-C8-C10-O11 179°; hydrogen bond O11-H···O9 2.10 Å | 3.50

**N#CCc1ccc(-c2ccc(C(F)(F)F)cc2)o1**

1: C2-C3-C4-C5 115°; C6-C7-C8-C9 -1°; C10-C11-C12-F13 -154° | 0.00
2: C2-C3-C4-C5 116°; C6-C7-C8-C9 -2°; C10-C11-C12-F13 157° | 0.06